**Calculated geometry of C#C[C@@H]1C[C@H](Cl)N[C@](B(O)O)(C(C)C)S1, C9H15BClNO2S (gas phase, Å, at the energy minimum)**

30
C#C[C@@H]1C[C@H](Cl)N[C@](B(O)O)(C(C)C)S1
C -2.54 4.04 0.29
C -2.08 2.97 -0.02
C -1.53 1.67 -0.37
C -2.53 0.55 -0.11
C -1.94 -0.79 -0.52
Cl -3.17 -2.06 -0.31
N -0.76 -1.19 0.21
C 0.38 -0.30 0.07
B 0.89 -0.32 -1.46
O 1.47 0.76 -2.04
O 0.75 -1.44 -2.20
C 1.49 -0.79 1.03
C 2.73 0.10 1.03
C 1.90 -2.24 0.74
S -0.01 1.43 0.61
H -2.95 4.98 0.56
H -1.25 1.67 -1.43
H -3.43 0.74 -0.70
H -2.81 0.53 0.94
H -1.70 -0.77 -1.58
H -1.00 -1.31 1.19
H 1.47 1.51 -1.44
H 0.33 -2.13 -1.68
H 1.05 -0.76 2.04
H 3.20 0.11 0.05
H 3.46 -0.29 1.74
H 2.50 1.13 1.31
H 2.60 -2.58 1.51
H 1.05 -2.91 0.73
H 2.42 -2.31 -0.22

Rotational constants (GHz): 0.531, 0.441, 0.309